Enthalpies of isomers of C9H12ClNO (calculated, isolated molecules, 298.15 K, machine-learned potential, ±0.2 kcal/mol)

isomer	relative enthalpy (kcal/mol)
CC(=O)N[C@@H]1C=C[C@@H](CCl)C=C1	0.4
CC(=O)N[C@@H]1C=C[C@H](CCl)C=C1	0.0